## Electron affinities of radicals, calculated (isolated molecules, 298.15 K, ±0.6 kcal/mol)

radical: anion, electron affinity (kcal/mol)
O=C([CH]C1CO1)C=Cc1ccc(Cl)cc1: O=C(C=Cc1ccc(Cl)cc1)[CH-]C1CO1, 57.1
O=C([CH]F)C=Cc1ccc(F)cc1: O=C(C=Cc1ccc(F)cc1)[CH-]F, 51.0
O=C([CH]C1CCC1)C=Cc1ccc([N+](=O)[O-])cc1: O=C(C=Cc1ccc([N+](=O)[O-])cc1)[CH-]C1CCC1, 58.4